## Reaction thermochemistry (computed, gas phase, 298.15 K, machine-learned potential, ±0.03 eV)

reaction                                                                        type                                                 ΔH (eV)
CSCOC(=O)C(N)F + hydrogen peroxide (OO) ⇌ CS(=O)COC(=O)C(N)F + water (O)        oxidation of the sulfur atom with hydrogen peroxide  -2.093
CSCOC(=O)C(N)F + water (O) ⇌ CSCO + NC(F)C(=O)O                                 hydrolysis of the C(=O)-O bond                       0.104
CSCOC(=O)C(N)N + methane (C) ⇌ CC(N)N + CSCOC=O                                 exchange of groups with methane                      0.371
CSCOC(=O)C(N)N + hydrogen peroxide (OO) ⇌ CS(=O)COC(=O)C(N)N + water (O)        oxidation of the sulfur atom with hydrogen peroxide  -2.169
CSCOC(=O)C(N)S + methane (C) ⇌ CC(N)S + CSCOC=O                                 exchange of groups with methane                      0.343
CSCOC(=O)C(N)S + chlorine (ClCl) ⇌ CSC(Cl)OC(=O)C(N)S + hydrogen chloride (Cl)  chlorination of a saturated carbon                   -1.178
N#CC(N)C(=O)OCN + water (O) ⇌ NCOC(=O)C(N)C(N)=O                                addition of water to the C≡N bond                    -0.986
N#CC(N)C(=O)OCN + methane (C) ⇌ CC(=O)OCN + N#CCN                               exchange of groups with methane                      0.031